Enthalpies of isomers (calculated, isolated molecules, 298.15 K, from a machine-learned potential, ±0.3 kcal/mol)

C5H11NS

isomer	ΔH relative to the lowest isomer listed (kcal/mol)
N[C@@H]1CCC[C@H]1S	0.0
NC[C@@H]1CCCS1	0.0
S[C@@H]1CCCCN1	1.1
CN[C@@H]1CCCS1	4.7
CCC(=S)N(C)C	7.7
CC(C)C/N=C\S	9.9
CC/N=C/CSC	14.1
C=C(C)CSCN	14.9
NCC/C=C\CS	16.4
C/C(=C\S)N(C)C	21.7
CN(C)/C=C/CS	23.0
CC(C)S[C@@H]1CN1	27.1

C6H7NO3S

isomer	ΔH relative to the lowest isomer listed (kcal/mol)
C=C[C@@H](C=O)S/C=C\[N+](=O)[O-]	0.0
C=C[C@@H](C=O)S/C=C/[N+](=O)[O-]	2.0